Conformers, computed (gas phase, atoms numbered as in the SMILES, hydrogens last, from a machine-learned potential, ±0.4 kJ/mol)

C#C[C@@H]1SC[C@@]2(C#C)C[C@]3(NN)NC[C@]23S1:

| conformer | shape | energy above the lowest (kJ/mol) |
| --- | --- | --- |
| 1 | C9-C10-N11-N12 -75°; C10-N11-N12-H25 -83° | 0.00 |
| 2 | C9-C10-N11-N12 -83°; C10-N11-N12-H25 80° | 3.99 |
| 3 | C9-C10-N11-N12 173°; C10-N11-N12-H25 157° | 5.13 |
| 4 | C9-C10-N11-N12 177°; C10-N11-N12-H25 -167° | 11.38 |
| 5 | C9-C10-N11-N12 -174°; C10-N11-N12-H25 102° | 15.27 |

C=C[C@@H](O/C=C/C(=O)O)c1ccc(C#N)cc1:

| conformer | shape | energy above the lowest (kJ/mol) |
| --- | --- | --- |
| 1 | C1-C2-C3-O4 124°; C2-C3-O4-C5 -165°; C3-O4-C5-C6 -2°; C5-C6-C7-O8 0°; C6-C7-O9-H24 -180° | 0.00 |
| 2 | C1-C2-C3-O4 0°; C2-C3-O4-C5 -166°; C3-O4-C5-C6 -2°; C5-C6-C7-O8 -1°; C6-C7-O9-H24 -180° | 0.37 |
| 3 | C1-C2-C3-O4 129°; C2-C3-O4-C5 -78°; C3-O4-C5-C6 0°; C5-C6-C7-O8 0°; C6-C7-O9-H24 -180° | 2.14 |
| 4 | C1-C2-C3-O4 -4°; C2-C3-O4-C5 -82°; C3-O4-C5-C6 6°; C5-C6-C7-O8 178°; C6-C7-O9-H24 180° | 4.97 |
| 5 | C1-C2-C3-O4 0°; C2-C3-O4-C5 -169°; C3-O4-C5-C6 -173°; C5-C6-C7-O8 2°; C6-C7-O9-H24 180° | 5.15 |

O=C(Oc1nnsn1)c1ccccc1CCCOCOC(F)(F)F:

| conformer | shape | energy above the lowest (kJ/mol) |
| --- | --- | --- |
| 1 | O1-C2-O3-C4 1°; C2-O3-C4-N5 87°; O1-C2-C9-C10 164°; C13-C14-C15-C16 -94°; C14-C15-C16-C17 59° | 0.00 |
| 2 | O1-C2-O3-C4 1°; C2-O3-C4-N5 94°; O1-C2-C9-C10 -168°; C13-C14-C15-C16 -105°; C14-C15-C16-C17 49° | 1.43 |
| 3 | O1-C2-O3-C4 1°; C2-O3-C4-N5 -110°; O1-C2-C9-C10 144°; C13-C14-C15-C16 74°; C14-C15-C16-C17 52° | 2.73 |
| 4 | O1-C2-O3-C4 -5°; C2-O3-C4-N5 -68°; O1-C2-C9-C10 31°; C13-C14-C15-C16 92°; C14-C15-C16-C17 162° | 4.70 |
| 5 | O1-C2-O3-C4 1°; C2-O3-C4-N5 83°; O1-C2-C9-C10 -24°; C13-C14-C15-C16 -88°; C14-C15-C16-C17 -177° | 11.77 |

NC[C@@H]1C=CC=CC1=O:

| conformer | shape | energy above the lowest (kJ/mol) |
| --- | --- | --- |
| 1 | H10-N1-C2-C3 65°; N1-C2-C3-C4 -173° | 0.00 |
| 2 | H10-N1-C2-C3 67°; N1-C2-C3-C4 65° | 1.32 |
| 3 | H10-N1-C2-C3 -76°; N1-C2-C3-C4 -64° | 3.46 |
| 4 | H10-N1-C2-C3 -70°; N1-C2-C3-C4 64° | 3.66 |
| 5 | H10-N1-C2-C3 62°; N1-C2-C3-C4 -64° | 5.39 |

FC(F)(F)Oc1cccc(/C=C/Cl)c1:

| conformer | shape | energy above the lowest (kJ/mol) |
| --- | --- | --- |
| 1 | F1-C2-O5-C6 61°; C2-O5-C6-C7 178°; C9-C10-C11-C12 163° | 0.00 |
| 2 | F1-C2-O5-C6 61°; C2-O5-C6-C7 -1°; C9-C10-C11-C12 -164° | 0.28 |
| 3 | F1-C2-O5-C6 61°; C2-O5-C6-C7 -1°; C9-C10-C11-C12 13° | 0.36 |
| 4 | F1-C2-O5-C6 -178°; C2-O5-C6-C7 176°; C9-C10-C11-C12 -19° | 0.73 |

CC(=O)c1cc2cccc(C(F)(F)F)c2[nH]1:

| conformer | shape | energy above the lowest (kJ/mol) |
| --- | --- | --- |
| 1 | C1-C2-C4-C5 0°; C9-C10-C11-F12 -180° | 0.00 |
| 2 | C1-C2-C4-C5 -179°; C9-C10-C11-F12 59° | 15.29 |